Distorted molecules: computed forces (eV/Å, ±0.009) and positions (Å); atoms in the order of the SMILES, hydrogens last

CC(=O)CC[C@@H](O)c1ccc(F)cc1

Energy above the relaxed shape: 11.223 eV

Forces:
C1 11.100 4.810 -2.601
C2 -1.654 -5.429 -7.414
O3 -0.541 1.395 7.347
C4 4.505 -3.047 -7.369
C5 2.105 8.582 1.641
C6 -3.454 -26.884 -3.638
O7 -0.307 5.883 0.361
C8 -6.144 -0.511 -0.274
C9 1.293 3.885 6.816
C10 -2.065 -1.029 1.709
C11 7.663 -0.671 -5.748
F12 -8.323 -0.552 3.071
C13 -1.913 -0.339 0.251
C14 9.146 0.155 -2.852
H15 -6.567 -1.312 5.121
H16 -2.921 -0.303 -1.169
H17 -0.469 0.214 -0.573
H18 3.123 -2.110 4.045
H19 -7.264 -0.687 2.329
H20 -2.135 -0.540 0.899
H21 -0.110 0.015 -1.950
H22 6.310 23.552 3.193
H23 -0.674 -3.869 -0.091
H24 1.653 -2.865 -5.441
H25 1.959 1.743 0.318
H26 -0.851 1.149 2.140
H27 -3.464 -1.235 -0.120

Positions:
C1 1.145 -3.400 -0.063
C2 1.448 -1.688 -0.411
O3 1.636 -1.642 -1.769
C4 1.238 -0.630 0.752
C5 1.836 0.502 0.213
C6 0.943 1.539 -0.675
O7 1.367 1.135 -1.990
C8 -0.459 1.376 -0.292
C9 -1.515 0.595 -1.060
C10 -2.779 0.461 -0.541
C11 -3.098 1.071 0.752
F12 -4.244 1.064 1.097
C13 -2.175 1.838 1.400
C14 -1.003 2.087 0.861
H15 0.427 -3.524 0.514
H16 2.229 -3.499 0.566
H17 1.304 -4.036 -0.909
H18 1.931 -1.061 1.292
H19 0.381 -0.971 0.960
H20 2.874 0.435 -0.313
H21 2.089 1.047 1.237
H22 1.112 2.309 -0.561
H23 1.258 0.287 -2.278
H24 -1.173 0.199 -1.861
H25 -3.631 -0.257 -0.930
H26 -2.453 2.332 2.250
H27 -0.003 2.722 1.272

Bond to hydrogen, length, relaxed length, force on H away from its neighbour:
C1–H15 0.929 1.091 8.427
C1–H16 1.257 1.090 -3.080
C1–H17 1.070 1.086 0.256
C4–H18 0.979 1.093 5.373
C4–H19 0.946 1.095 7.344
C5–H20 1.166 1.091 -2.276
C5–H21 1.187 1.092 -1.698
C6–H22 0.797 1.093 24.563
O7–H23 0.902 0.968 3.747
C9–H24 0.957 1.081 6.332
C10–H25 1.180 1.080 -2.580
C13–H26 1.022 1.079 2.568
C14–H27 1.254 1.083 -3.427

O=C(O)/C=C\C=C\[SiH3]

Energy above the relaxed shape: 1.054 eV

Forces:
O1 -1.319 -0.486 0.436
C2 -1.882 5.218 0.950
O3 0.999 -6.658 -0.472
C4 5.365 0.449 -1.780
C5 -4.330 -0.448 1.187
C6 0.539 -2.208 0.229
C7 -2.590 1.579 0.732
Si8 2.672 0.185 0.804
H9 1.148 1.375 -0.403
H10 -0.305 -0.151 -0.004
H11 0.380 1.533 -0.075
H12 0.046 0.388 -0.173
H13 0.901 0.254 -0.379
H14 -0.157 -0.324 -0.016
H15 -1.159 -0.254 -0.874
H16 -0.308 -0.452 -0.163

Positions:
O1 -3.766 0.242 1.445
C2 -2.671 0.071 0.971
O3 -2.125 -1.022 0.773
C4 -1.890 1.241 0.631
C5 -0.508 1.224 0.144
C6 0.355 0.133 -0.156
C7 1.631 0.241 -0.641
Si8 2.728 -1.123 -0.998
H9 -2.773 -1.753 1.029
H10 -2.305 2.220 0.804
H11 -0.090 2.150 -0.107
H12 -0.013 -0.873 0.075
H13 1.836 1.291 -0.772
H14 3.220 -0.997 -2.387
H15 4.014 -0.930 -0.089
H16 2.132 -2.382 -0.602

Bond to hydrogen, length, relaxed length, force on H away from its neighbour:
O3–H9 1.010 0.967 -1.834
C4–H10 1.077 1.080 -0.020
C5–H11 1.047 1.086 1.526
C6–H12 1.096 1.081 -0.408
C7–H13 1.078 1.089 0.465
Si8–H14 1.479 1.475 -0.065
Si8–H15 1.587 1.477 -1.471
Si8–H16 1.448 1.475 0.475